**Reaction energies, computed (gas phase, 298.15 K, ±0.7 kcal/mol)**

reaction: reaction enthalpy (kcal/mol), Gibbs energy of reaction (kcal/mol)
O=[N+]([O-])c1nc(Cc2ccccc2)co1 + 3 [H][H] → Nc1nc(Cc2ccccc2)co1 + 2 O: -124.9, -121.7
O=[N+]([O-])c1nc(Cl)co1 + 3 [H][H] → Nc1nc(Cl)co1 + 2 O: -127.4, -124.0
O=[N+]([O-])c1nc(O)co1 + O[N+](=O)[O-] → O=[N+]([O-])c1nc(O)c([N+](=O)[O-])o1 + O: -22.1, -20.3
OCc1coc(-c2ccccc2)n1 + C → CO + Cc1coc(-c2ccccc2)n1: 4.4, 2.4
OCc1coc(C(F)(F)F)n1 + ClCl → OC(Cl)c1coc(C(F)(F)F)n1 + Cl: -31.5, -30.5
OCc1coc(Cl)n1 + ClCl → OC(Cl)c1coc(Cl)n1 + Cl: -31.8, -30.9
OCc1coc(F)n1 → O=Cc1coc(F)n1 + [H][H]: 17.5, 9.1
OCc1coc(O)n1 + C → CO + Cc1coc(O)n1: 4.2, 2.3